# Computed effects of one substituent (gas phase, 298.15 K, ±0.6 kcal/mol)

## Bond dissociation enthalpy

substituent,molecule,product,bond dissociation enthalpy (kcal/mol)
methoxymethyl,COCCC(=O)OC(C)CS(C)(=O)=O,COCCC(=O)O[CH]CS(C)(=O)=O + [CH3],89.1
cyclobutyl,CC(CS(C)(=O)=O)OC(=O)CC1CCC1,[CH3] + CS(=O)(=O)C[CH]OC(=O)CC1CCC1,89.5
aminomethyl,CC(CS(C)(=O)=O)OC(=O)CCN,[CH3] + CS(=O)(=O)C[CH]OC(=O)CCN,89.6
ethyl,CCCC(=O)OC(C)CS(C)(=O)=O,CCCC(=O)O[CH]CS(C)(=O)=O + [CH3],89.6
trimethylsilyl,CC(CS(C)(=O)=O)OC(=O)C[Si](C)(C)C,[CH3] + C[Si](C)(C)CC(=O)O[CH]CS(C)(=O)=O,89.7
H,CC(=O)OC(C)CS(C)(=O)=O,CC(=O)O[CH]CS(C)(=O)=O + [CH3],89.8
propargyl,C#CCCC(=O)OC(C)CS(C)(=O)=O,C#CCCC(=O)O[CH]CS(C)(=O)=O + [CH3],89.9
4-fluorophenyl,CC(CS(C)(=O)=O)OC(=O)Cc1ccc(F)cc1,[CH3] + CS(=O)(=O)C[CH]OC(=O)Cc1ccc(F)cc1,90.4

substituent,molecule,product,bond dissociation enthalpy (kcal/mol)
methylsulfonyl,CC(=O)Oc1cccc(NCS(C)(=O)=O)c1,CC(=O)Oc1[c]c(NCS(C)(=O)=O)ccc1 + [H],109.8
acetamido,CC(=O)NCNc1cccc(OC(C)=O)c1,CC(=O)NCNc1[c]c(OC(C)=O)ccc1 + [H],111.0
carbamoyl,CC(=O)Oc1cccc(NCC(N)=O)c1,CC(=O)Oc1[c]c(NCC(N)=O)ccc1 + [H],111.7
tert-butyl,CC(=O)Oc1cccc(NCC(C)(C)C)c1,CC(=O)Oc1[c]c(NCC(C)(C)C)ccc1 + [H],111.9
trifluoromethyl,CC(=O)Oc1cccc(NCC(F)(F)F)c1,CC(=O)Oc1[c]c(NCC(F)(F)F)ccc1 + [H],112.1
hydroxymethyl,CC(=O)Oc1cccc(NCCO)c1,CC(=O)Oc1[c]c(NCCO)ccc1 + [H],112.2
amino,CC(=O)Oc1cccc(NCN)c1,CC(=O)Oc1[c]c(NCN)ccc1 + [H],112.2
cyano,CC(=O)Oc1cccc(NCC#N)c1,CC(=O)Oc1[c]c(NCC#N)ccc1 + [H],112.3
methylthio,CSCNc1cccc(OC(C)=O)c1,CSCNc1[c]c(OC(C)=O)ccc1 + [H],112.3
mercapto,CC(=O)Oc1cccc(NCS)c1,CC(=O)Oc1[c]c(NCS)ccc1 + [H],112.4
nitro,CC(=O)Oc1cccc(NC[N+](=O)[O-])c1,CC(=O)Oc1[c]c(NC[N+](=O)[O-])ccc1 + [H],112.4
ethynyl,C#CCNc1cccc(OC(C)=O)c1,C#CCNc1[c]c(OC(C)=O)ccc1 + [H],112.6
ethyl,CCCNc1cccc(OC(C)=O)c1,CCCNc1[c]c(OC(C)=O)ccc1 + [H],112.6
phenyl,CC(=O)Oc1cccc(NCc2ccccc2)c1,CC(=O)Oc1[c]c(NCc2ccccc2)ccc1 + [H],112.8
acetyl,CC(=O)CNc1cccc(OC(C)=O)c1,CC(=O)CNc1[c]c(OC(C)=O)ccc1 + [H],112.8
vinyl,C=CCNc1cccc(OC(C)=O)c1,C=CCNc1[c]c(OC(C)=O)ccc1 + [H],112.8
isopropyl,CC(=O)Oc1cccc(NCC(C)C)c1,CC(=O)Oc1[c]c(NCC(C)C)ccc1 + [H],112.9
methyl,CCNc1cccc(OC(C)=O)c1,CCNc1[c]c(OC(C)=O)ccc1 + [H],112.9
carboxy,CC(=O)Oc1cccc(NCC(=O)O)c1,CC(=O)Oc1[c]c(NCC(=O)O)ccc1 + [H],113.0
aminomethyl,CC(=O)Oc1cccc(NCCN)c1,CC(=O)Oc1[c]c(NCCN)ccc1 + [H],113.0
chloro,CC(=O)Oc1cccc(NCCl)c1,CC(=O)Oc1[c]c(NCCl)ccc1 + [H],113.0
cyclopropyl,CC(=O)Oc1cccc(NCC2CC2)c1,CC(=O)Oc1[c]c(NCC2CC2)ccc1 + [H],113.0
methoxycarbonyl,COC(=O)CNc1cccc(OC(C)=O)c1,COC(=O)CNc1[c]c(OC(C)=O)ccc1 + [H],113.1
dimethylamino,CC(=O)Oc1cccc(NCN(C)C)c1,CC(=O)Oc1[c]c(NCN(C)C)ccc1 + [H],113.1
bromo,CC(=O)Oc1cccc(NCBr)c1,CC(=O)Oc1[c]c(NCBr)ccc1 + [H],113.1
H,CNc1cccc(OC(C)=O)c1,CNc1[c]c(OC(C)=O)ccc1 + [H],113.1
fluoro,CC(=O)Oc1cccc(NCF)c1,CC(=O)Oc1[c]c(NCF)ccc1 + [H],113.3
methoxy,COCNc1cccc(OC(C)=O)c1,COCNc1[c]c(OC(C)=O)ccc1 + [H],113.7
hydroxy,CC(=O)Oc1cccc(NCO)c1,CC(=O)Oc1[c]c(NCO)ccc1 + [H],113.7
acetoxy,CC(=O)OCNc1cccc(OC(C)=O)c1,CC(=O)OCNc1[c]c(OC(C)=O)ccc1 + [H],114.3
formyl,CC(=O)Oc1cccc(NCC=O)c1,CC(=O)Oc1[c]c(NCC=O)ccc1 + [H],114.9

## Loss of hydrogen bromide

substituent,molecule,product,reaction enthalpy (kcal/mol)
hydroxy,CN(C)C(Br)CO,CN(C)C=CO + Br,18.0
tert-butyl,CN(C)C(Br)CC(C)(C)C,CN(C)C=CC(C)(C)C + Br,19.2
ethyl,CCCC(Br)N(C)C,CCC=CN(C)C + Br,20.0
allyl,C=CCCC(Br)N(C)C,C=CCC=CN(C)C + Br,20.3
methoxymethyl,COCCC(Br)N(C)C,COCC=CN(C)C + Br,20.5
H,CC(Br)N(C)C,C=CN(C)C + Br,20.5